Calculated bond lengths and angles (isolated molecules, atoms numbered as in the SMILES, hydrogens last)

NN[C@H]1[C@H](Nc2conc2C(N)=O)CC[C@H]1S(N)(=O)=O:

| bond | length (Å) |
| --- | --- |
| N1-N2 | 1.433 |
| N2-C3 | 1.456 |
| C3-C4 | 1.540 |
| C4-N5 | 1.452 |
| N5-C6 | 1.377 |
| C6:C7 | 1.364 |
| C7:O8 | 1.359 |
| O8:N9 | 1.368 |
| N9:C10 | 1.312 |
| C10-C11 | 1.481 |
| C11-N12 | 1.348 |
| C11=O13 | 1.222 |
| C4-C14 | 1.542 |
| C14-C15 | 1.544 |
| C15-C16 | 1.529 |
| C16-S17 | 1.768 |
| S17-N18 | 1.648 |
| S17=O19 | 1.434 |
| S17=O20 | 1.428 |
| C16-C3 | 1.528 |
| C10:C6 | 1.423 |
| N1-H21 | 1.015 |
| N1-H22 | 1.010 |
| N2-H23 | 1.012 |
| C3-H24 | 1.095 |
| C4-H25 | 1.094 |
| N5-H26 | 1.009 |
| C7-H27 | 1.076 |
| N12-H28 | 1.003 |
| N12-H29 | 1.004 |
| C14-H30 | 1.090 |
| C14-H31 | 1.086 |
| C15-H32 | 1.086 |
| C15-H33 | 1.088 |
| C16-H34 | 1.092 |
| N18-H35 | 1.010 |
| N18-H36 | 1.010 |

| angle | value (degrees) |
| --- | --- |
| N1-N2-C3 | 108.7 |
| N2-C3-C4 | 107.9 |
| N2-C3-C16 | 112.4 |
| C4-C3-C16 | 100.4 |
| C3-C4-N5 | 109.9 |
| C3-C4-C14 | 104.6 |
| N5-C4-C14 | 111.1 |
| C4-N5-C6 | 117.0 |
| N5-C6-C7 | 130.5 |
| N5-C6-C10 | 126.6 |
| C7-C6-C10 | 102.9 |
| C6-C7-O8 | 109.7 |
| C7-O8-N9 | 109.2 |
| O8-N9-C10 | 106.1 |

NN[C@H]1[C@@H](Nc2conc2C(N)=O)CC[C@H]1S(N)(=O)=O:

| bond | length (Å) |
| --- | --- |
| N1-N2 | 1.428 |
| N2-C3 | 1.446 |
| C3-C4 | 1.554 |
| C4-N5 | 1.448 |
| N5-C6 | 1.385 |
| C6:C7 | 1.361 |
| C7:O8 | 1.358 |
| O8:N9 | 1.367 |
| N9:C10 | 1.313 |
| C10-C11 | 1.483 |
| C11-N12 | 1.347 |
| C11=O13 | 1.223 |
| C4-C14 | 1.537 |
| C14-C15 | 1.542 |
| C15-C16 | 1.532 |
| C16-S17 | 1.769 |
| S17-N18 | 1.646 |
| S17=O19 | 1.431 |
| S17=O20 | 1.434 |
| C16-C3 | 1.548 |
| C10:C6 | 1.425 |
| N1-H21 | 1.012 |
| N1-H22 | 1.014 |
| N2-H23 | 1.013 |
| C3-H24 | 1.090 |
| C4-H25 | 1.093 |
| N5-H26 | 1.013 |
| C7-H27 | 1.074 |
| N12-H28 | 1.002 |
| N12-H29 | 1.004 |
| C14-H30 | 1.088 |
| C14-H31 | 1.087 |
| C15-H32 | 1.088 |
| C15-H33 | 1.087 |
| C16-H34 | 1.093 |
| N18-H35 | 1.010 |
| N18-H36 | 1.010 |

| angle | value (degrees) |
| --- | --- |
| N1-N2-C3 | 113.2 |
| N2-C3-C4 | 111.3 |
| N2-C3-C16 | 119.2 |
| C4-C3-C16 | 100.5 |
| C3-C4-N5 | 114.6 |
| C3-C4-C14 | 106.7 |
| N5-C4-C14 | 111.4 |
| C4-N5-C6 | 116.4 |
| N5-C6-C7 | 130.9 |
| N5-C6-C10 | 126.5 |
| C7-C6-C10 | 102.5 |
| C6-C7-O8 | 110.2 |
| C7-O8-N9 | 108.9 |
| O8-N9-C10 | 106.1 |

NN[C@H]1[C@H](O)C[C@@H](NO)C[C@@H]1NS(=O)(=O)c1ccncc1:

| bond | length (Å) |
| --- | --- |
| N1-N2 | 1.434 |
| N2-C3 | 1.460 |
| C3-C4 | 1.531 |
| C4-O5 | 1.415 |
| C4-C6 | 1.521 |
| C6-C7 | 1.523 |
| C7-N8 | 1.465 |
| N8-O9 | 1.436 |
| C7-C10 | 1.521 |
| C10-C11 | 1.520 |
| C11-N12 | 1.469 |
| N12-S13 | 1.637 |
| S13=O14 | 1.426 |
| S13=O15 | 1.429 |
| S13-C16 | 1.766 |
| C16:C17 | 1.385 |
| C17:C18 | 1.392 |
| C18:N19 | 1.333 |
| N19:C20 | 1.337 |
| C20:C21 | 1.389 |
| C11-C3 | 1.525 |
| C21:C16 | 1.389 |
| N1-H22 | 1.010 |
| N1-H23 | 1.016 |
| N2-H24 | 1.014 |
| C3-H25 | 1.103 |
| C4-H26 | 1.096 |
| O5-H27 | 0.969 |
| C6-H28 | 1.092 |
| C6-H29 | 1.092 |
| C7-H30 | 1.095 |
| N8-H31 | 1.014 |
| O9-H32 | 0.961 |
| C10-H33 | 1.094 |
| C10-H34 | 1.089 |
| C11-H35 | 1.090 |
| N12-H36 | 1.012 |
| C17-H37 | 1.079 |
| C18-H38 | 1.082 |
| C20-H39 | 1.082 |
| C21-H40 | 1.080 |

| angle | value (degrees) |
| --- | --- |
| N1-N2-C3 | 111.5 |
| N2-C3-C4 | 110.6 |
| N2-C3-C11 | 107.4 |
| C4-C3-C11 | 109.4 |
| C3-C4-O5 | 111.8 |
| C3-C4-C6 | 112.1 |
| O5-C4-C6 | 106.2 |
| C4-C6-C7 | 113.8 |
| C6-C7-N8 | 108.9 |
| C6-C7-C10 | 110.0 |
| N8-C7-C10 | 108.6 |
| C7-N8-O9 | 107.8 |
| C7-C10-C11 | 110.3 |
| C10-C11-N12 | 111.6 |